Calculated enthalpies of isomers (gas phase, 298.15 K)

**C7H12N4O2 (±0.6 kcal/mol)**

isomer,enthalpy above the lowest of these (kcal/mol)
C[C@H](c1[nH]nnc1C(=O)O)N(C)C,0.0
CC(=O)N(C)c1noc(N(C)C)n1,5.7
CC(=O)n1nnc(C(C)(C)CO)n1,8.9
CCN(N)c1cncnc1C(O)O,14.0
CN(c1cnn[nH]1)[C@]1(O)CCCO1,14.3
CO[C@H]1C[C@H](NN)c2ocnc2N1,29.5
CC(C)n1ncc2c1N[C@H](NO)O2,59.6
CN(C)/C(=N/O)c1cnoc1CN,61.6

**C6H12OS2 (±0.4 kcal/mol)**

isomer,enthalpy above the lowest of these (kcal/mol)
CO[C@H]1CCS[C@H](S)C1,0.0
CCO[C@H]1CS[C@H](S)C1,0.3
CS[C@H]1CO[C@@H](SC)C1,3.0

**C7H13F3N2 (±0.2 kcal/mol)**

isomer,enthalpy above the lowest of these (kcal/mol)
N[C@H]1CC[C@H](C(F)(F)F)[C@@H](N)C1,0.0
N[C@H]1CC[C@H](C(F)(F)F)[C@H](N)C1,0.3
N[C@H]1CC[C@@H](C(F)(F)F)[C@H](N)C1,0.6
N[C@H]1CC[C@@H](C(F)(F)F)[C@@H](N)C1,1.4

**C13H12ClN (±0.2 kcal/mol)**

isomer,enthalpy above the lowest of these (kcal/mol)
N#C[C@H]1C=CCC[C@@H]1c1ccc(Cl)cc1,0.0
N#C[C@H]1C=CCC[C@H]1c1ccc(Cl)cc1,0.3

**C15H26NO2PS2 (±0.3 kcal/mol)**

isomer,enthalpy above the lowest of these (kcal/mol)
CP(C)C[C@]1(CCO)[C@H](O)CCS[C@H]1CNc1cccs1,0.0
CP(C)C[C@]1(CCO)[C@@H](CNc2cccs2)SCC[C@H]1O,2.0
CP(C)C[C@@]1(CCO)[C@@H](CNc2cccs2)SCC[C@H]1O,2.6
CP(C)C[C@]1(CCO)[C@@H](O)CCS[C@@H]1CNc1cccs1,3.3

**C4H7ClN2O (±0.18 kcal/mol)**

isomer,enthalpy above the lowest of these (kcal/mol)
NC(=O)/C=N/CCCl,0.0
NC(=O)/C=N\CCCl,5.8